Calculated enthalpies of isomers of C10H17NOS2 (isolated molecules, 298.15 K, from a machine-learned potential, ±0.2 kcal/mol)

isomer: enthalpy above the lowest of these (kcal/mol)
N[C@@H]1CCS[C@@H]1C(=O)[C@H]1CCCSC1: 1.8
N[C@@H]1CCS[C@@H]1C(=O)[C@@H]1CCCSC1: 1.7
N[C@@H]1CCS[C@H]1C(=O)[C@H]1CCCSC1: 1.0
N[C@@H]1CCS[C@H]1C(=O)[C@@H]1CCCSC1: 0.0